Heats of reaction (calculated, gas phase, 298.15 K, from a machine-learned potential, ±0.03 eV):

reaction	type	heat of reaction (eV)	Gibbs energy of reaction (eV)
CC(C)(C)N1CCN(S)CC1 + chlorine (ClCl) → CC(C)(C)N1CCN(S)CC1Cl + hydrogen chloride (Cl)	chlorination of a saturated carbon	-1.505	-1.464
CC(C)(C)N1CCN(S)CC1 + chlorine (ClCl) → CC(C)(CCl)N1CCN(S)CC1 + hydrogen chloride (Cl)	chlorination of a saturated carbon	-1.189	-1.144
Cc1cccnn1 + chlorine (ClCl) → Cc1ccc(Cl)nn1 + hydrogen chloride (Cl)	chlorination of the aromatic ring	-1.268	-1.246
Cc1cccnn1 + nitric acid (O[N+](=O)[O-]) → Cc1nnccc1[N+](=O)[O-] + water (O)	nitration of the aromatic ring with nitric acid	-1.071	-0.985
N#Cc1ccc(N2CCCO2)cc1 + nitric acid (O[N+](=O)[O-]) → N#Cc1ccc(N2CCCO2)cc1[N+](=O)[O-] + water (O)	nitration of the aromatic ring with nitric acid	-1.052	-0.994
N#Cc1ccc(N2CCCO2)cc1 + chlorine (ClCl) → N#Cc1ccc(N2OCCC2Cl)cc1 + hydrogen chloride (Cl)	chlorination of a saturated carbon	-1.286	-1.256
NCC1C(S)C1S(=O)(=O)Nc1c[nH]c(F)c1 + chlorine (ClCl) → NCC1C(S)C1S(=O)(=O)Nc1c[nH]c(F)c1Cl + hydrogen chloride (Cl)	chlorination of the aromatic ring	-1.043	-1.036
NCC1C(S)C1S(=O)(=O)Nc1c[nH]c(F)c1 + hydrogen ([H][H]) → NCCC(S)CS(=O)(=O)Nc1c[nH]c(F)c1	opening of the three-membered ring with hydrogen	-1.553	-1.176
CC1CC2CCNCC12 + chlorine (ClCl) → CC1CC2C(Cl)CNCC12 + hydrogen chloride (Cl)	chlorination of a saturated carbon	-1.379	-1.362
CC1CC2CCNCC12 + hydrogen ([H][H]) → CCC1CNCCC1C	opening of the four-membered ring with hydrogen	-1.463	-1.149
CSc1nc(S(C)(=O)=O)co1 + chlorine (ClCl) → CS(=O)(=O)c1coc(SCCl)n1 + hydrogen chloride (Cl)	chlorination of a saturated carbon	-1.068	-1.027
CSc1nc(S(C)(=O)=O)co1 + hydrogen peroxide (OO) → CS(=O)c1nc(S(C)(=O)=O)co1 + water (O)	oxidation of the sulfur atom with hydrogen peroxide	-1.821	-1.760
Cc1cncn1C(F)F + nitric acid (O[N+](=O)[O-]) → Cc1c([N+](=O)[O-])ncn1C(F)F + water (O)	nitration of the aromatic ring with nitric acid	-1.158	-1.106
Cc1cncn1C(F)F + chlorine (ClCl) → Cc1c(Cl)ncn1C(F)F + hydrogen chloride (Cl)	chlorination of the aromatic ring	-1.217	-1.201
CC(C)CC(=O)Cc1ccc(Cl)cc1 + methane (C) → ethane (CC) + CCCC(=O)Cc1ccc(Cl)cc1	exchange of groups with methane	0.193	0.140
CC(C)CC(=O)Cc1ccc(Cl)cc1 + methanol (CO) → COC(O)(Cc1ccc(Cl)cc1)CC(C)C	addition of methanol to the carbonyl group	-0.348	0.248